## Conformers, calculated (gas phase, atoms numbered as in the SMILES, hydrogens last, ±0.4 kJ/mol)

### CS(=O)(=O)c1n[nH]nc1CCO

conformer: shape | energy above the lowest (kJ/mol)
- 1: C1-S2-C5-N6 -71°; N8-C9-C10-C11 97°; C9-C10-C11-O12 58°; C10-C11-O12-H21 47°; hydrogen bond O12-H···O4 2.04 Å | 0.0
- 2: C1-S2-C5-N6 -64°; N8-C9-C10-C11 -94°; C9-C10-C11-O12 -54°; C10-C11-O12-H21 -48°; hydrogen bond O12-H···O4 2.08 Å | 7.6
- 3: C1-S2-C5-N6 -90°; N8-C9-C10-C11 73°; C9-C10-C11-O12 62°; C10-C11-O12-H21 -177° | 12.2
- 4: C1-S2-C5-N6 43°; N8-C9-C10-C11 -26°; C9-C10-C11-O12 68°; C10-C11-O12-H21 -63°; hydrogen bond O12-H···N8 2.15 Å | 12.6
- 5: C1-S2-C5-N6 -37°; N8-C9-C10-C11 26°; C9-C10-C11-O12 -68°; C10-C11-O12-H21 63°; hydrogen bond O12-H···N8 2.16 Å | 12.6

### N=C(COC(F)(F)F)c1ccncc1

- 1: N1-C2-C3-O4 -1°; C2-C3-O4-C5 -180°; C3-O4-C5-F6 -60°; N1-C2-C9-C10 180°; hydrogen bond N1-H···O4 2.14 Å | 0.0
- 2: N1-C2-C3-O4 0°; C2-C3-O4-C5 108°; C3-O4-C5-F6 -177°; N1-C2-C9-C10 179°; hydrogen bond N1-H···O4 2.21 Å | 2.9
- 3: N1-C2-C3-O4 132°; C2-C3-O4-C5 163°; C3-O4-C5-F6 177°; N1-C2-C9-C10 149° | 8.1
- 4: N1-C2-C3-O4 143°; C2-C3-O4-C5 -79°; C3-O4-C5-F6 179°; N1-C2-C9-C10 -33° | 8.9
- 5: N1-C2-C3-O4 117°; C2-C3-O4-C5 167°; C3-O4-C5-F6 56°; N1-C2-C9-C10 -8° | 9.7

### COc1ccc([C@@H](Br)Cc2ccc(Cl)cc2)cc1

- 1: C1-O2-C3-C4 0°; C5-C6-C7-Br8 127°; C6-C7-C9-C10 64°; C7-C9-C10-C11 85° | 0.0
- 2: C1-O2-C3-C4 1°; C5-C6-C7-Br8 127°; C6-C7-C9-C10 62°; C7-C9-C10-C11 -92° | 0.0
- 3: C1-O2-C3-C4 -1°; C5-C6-C7-Br8 124°; C6-C7-C9-C10 63°; C7-C9-C10-C11 88° | 0.0
- 4: C1-O2-C3-C4 180°; C5-C6-C7-Br8 127°; C6-C7-C9-C10 63°; C7-C9-C10-C11 -90° | 1.3
- 5: C1-O2-C3-C4 -1°; C5-C6-C7-Br8 -59°; C6-C7-C9-C10 63°; C7-C9-C10-C11 88° | 1.3

### N[C@@H](C=O)/C=C/CCl

- 1: H9-N1-C2-C3 154°; N1-C2-C3-O4 -12°; N1-C2-C5-C6 133°; C5-C6-C7-Cl8 118° | 0.0
- 2: H9-N1-C2-C3 146°; N1-C2-C3-O4 -11°; N1-C2-C5-C6 -7°; C5-C6-C7-Cl8 -1° | 1.0
- 3: H9-N1-C2-C3 71°; N1-C2-C3-O4 -142°; N1-C2-C5-C6 -15°; C5-C6-C7-Cl8 -117° | 2.2
- 4: H9-N1-C2-C3 -171°; N1-C2-C3-O4 -141°; N1-C2-C5-C6 -14°; C5-C6-C7-Cl8 119° | 3.8
- 5: H9-N1-C2-C3 72°; N1-C2-C3-O4 -133°; N1-C2-C5-C6 130°; C5-C6-C7-Cl8 118° | 4.5

### N[C@@H](C=O)/C=C\CCl

- 1: H9-N1-C2-C3 150°; N1-C2-C3-O4 -11°; N1-C2-C5-C6 142°; C5-C6-C7-Cl8 89° | 0.0
- 2: H9-N1-C2-C3 -144°; N1-C2-C3-O4 13°; N1-C2-C5-C6 132°; C5-C6-C7-Cl8 86° | 0.7
- 3: H9-N1-C2-C3 -168°; N1-C2-C3-O4 -144°; N1-C2-C5-C6 159°; C5-C6-C7-Cl8 -114° | 2.4
- 4: H9-N1-C2-C3 -53°; N1-C2-C3-O4 5°; N1-C2-C5-C6 152°; C5-C6-C7-Cl8 -120° | 4.3
- 5: H9-N1-C2-C3 79°; N1-C2-C3-O4 -135°; N1-C2-C5-C6 -31°; C5-C6-C7-Cl8 105° | 5.4